Geometry and vibrations, computed (gas phase, Å, at the energy minimum)

O=CC1CCOCC1, C6H10O2

Harmonic vibrations (cm^-1): 78, 151, 221, 244, 344, 361, 426, 472, 562, 702, 792, 827, 868, 931, 943, 990, 1007, 1038, 1083, 1141, 1156, 1184, 1203, 1271, 1289, 1296, 1319, 1347, 1373, 1388, 1404, 1422, 1427, 1477, 1492, 1503, 1512, 1779, 2907, 2974, 2977, 2988, 3036, 3056, 3087, 3105, 3112, 3115
Zero-point energy: 97.8 kcal/mol
Entropy at 298.15 K (vibrations below 60 cm^-1 counted as 60): 355.6 J/(mol K)
Rotational constants (GHz): 4.290, 1.446, 1.169

18
C6H10O2
C 1.02 -0.39 -0.65
H -0.06 -1.26 0.98
O 0.71 1.85 0.24
H -0.27 -2.81 -0.98
H 1.87 0.42 1.16
C -0.49 1.48 0.91
H -1.52 0.74 -0.82
H -2.12 0.09 0.70
H 0.83 -0.05 -1.67
H -1.09 2.38 0.97
H -0.25 1.15 1.93
O -2.04 -1.91 -1.26
C -0.92 -1.94 -0.81
C -0.30 -0.83 -0.01
C -1.22 0.37 0.17
C 1.61 0.76 0.15
H 1.73 -1.21 -0.69
H 2.51 1.15 -0.32

CC[C@@H](N)C(=O)O, C4H9NO2

Harmonic vibrations (cm^-1): 51, 97, 189, 204, 222, 280, 333, 388, 514, 594, 655, 744, 790, 851, 901, 970, 1023, 1058, 1106, 1149, 1186, 1254, 1284, 1344, 1359, 1389, 1414, 1430, 1496, 1503, 1518, 1673, 1814, 3033, 3044, 3068, 3090, 3116, 3141, 3499, 3580, 3768
Zero-point energy: 85.9 kcal/mol
Entropy at 298.15 K (vibrations below 60 cm^-1 counted as 60): 370.2 J/(mol K)
Rotational constants (GHz): 4.279, 1.809, 1.449

16
C4H9NO2
H 2.64 0.12 -2.06
H -2.12 -0.39 1.18
H 0.25 -1.24 1.02
H 0.00 -1.55 -0.69
H 0.54 1.16 1.71
H -2.06 -2.07 0.64
C 1.55 0.55 -0.61
C -0.31 -0.91 0.14
N -0.14 1.38 0.99
C 0.10 0.54 -0.16
H -0.50 0.90 -1.00
C -1.80 -1.04 0.38
O 1.70 0.12 -1.88
O 2.49 0.86 0.08
H 0.01 2.35 0.76
H -2.36 -0.78 -0.52

NC(=O)C1=CCC[C@@H]1[N+](=O)[O-], C6H8N2O3

Harmonic vibrations (cm^-1): 56, 78, 118, 164, 200, 236, 305, 368, 402, 464, 487, 526, 591, 629, 662, 724, 757, 790, 832, 882, 912, 923, 951, 986, 1054, 1076, 1109, 1132, 1192, 1250, 1268, 1308, 1324, 1346, 1359, 1394, 1401, 1474, 1492, 1606, 1652, 1681, 1758, 3056, 3077, 3102, 3129, 3144, 3220, 3550, 3692
Zero-point energy: 92.8 kcal/mol
Entropy at 298.15 K (vibrations below 60 cm^-1 counted as 60): 409.3 J/(mol K)
Rotational constants (GHz): 1.515, 1.096, 0.728

19
C6H8N2O3
O 0.85 -2.24 1.22
C 0.34 0.63 0.08
C -1.88 0.68 -0.72
C 1.62 1.13 0.67
H -0.76 2.44 0.22
H 3.38 0.50 1.39
C -1.22 -0.61 -1.24
O -1.27 -1.76 1.25
C 0.06 -0.77 -0.42
H 0.89 -1.22 -0.96
H -1.86 -1.49 -1.16
H 2.31 -0.78 0.99
N -0.15 -1.67 0.78
H -2.66 0.47 0.01
H -0.93 -0.48 -2.28
H -2.34 1.26 -1.53
C -0.74 1.41 -0.09
N 2.57 0.19 0.90
O 1.79 2.32 0.88

CO/C(CN(C)C)=N/CCC(C)=O, C9H18N2O2

Harmonic vibrations (cm^-1): 35, 44, 65, 67, 84, 91, 136, 156, 174, 199, 228, 260, 264, 282, 335, 356, 369, 386, 428, 443, 480, 539, 580, 616, 716, 787, 836, 878, 887, 953, 975, 998, 1057, 1070, 1077, 1080, 1103, 1120, 1123, 1179, 1185, 1205, 1212, 1230, 1243, 1272, 1306, 1308, 1325, 1339, 1387, 1395, 1412, 1444, 1470, 1472, 1479, 1480, 1486, 1489, 1492, 1495, 1505, 1508, 1509, 1516, 1519, 1732, 1773, 2950, 2956, 2978, 3028, 3036, 3056, 3068, 3073, 3074, 3079, 3090, 3104, 3120, 3125, 3134, 3135, 3162, 3169
Zero-point energy: 170.1 kcal/mol
Entropy at 298.15 K (vibrations below 60 cm^-1 counted as 60): 525.8 J/(mol K)
Rotational constants (GHz): 0.983, 0.518, 0.379

31
C9H18N2O2
H 2.07 -0.78 -0.38
C -0.52 -0.44 -1.63
H -0.34 0.59 2.71
O -3.10 -2.18 -1.77
H 1.64 -2.15 1.43
C 0.40 0.89 1.96
H -1.75 0.14 0.02
H -2.52 0.34 -1.57
C 1.12 1.06 -0.87
H 1.33 2.85 -2.80
H -2.65 -3.40 0.41
H -1.29 -2.29 0.79
O 1.75 2.25 -0.86
H 0.06 -1.21 -1.11
C 1.25 3.22 -1.78
H 1.25 1.35 2.48
H 0.20 3.43 -1.57
H 2.29 -0.92 2.53
N 0.15 0.85 -1.66
H -0.06 1.64 1.32
H 2.63 0.61 0.56
C -2.52 -1.67 -0.84
H 0.66 -1.58 2.79
C -2.33 -2.37 0.48
C 1.74 0.12 0.14
C -1.89 -0.30 -0.96
H -0.67 -0.77 -2.66
C 1.38 -1.28 2.03
H -2.92 -1.85 1.24
H 1.86 4.10 -1.63
N 0.79 -0.26 1.17